**Calculated tautomers (gas phase, 298.15 K, ±1.7 kJ/mol)**

| tautomer A | tautomer B | ΔH (A to B) (kJ/mol) | ΔG (A to B) (kJ/mol) |
| --- | --- | --- | --- |
| NCC=CC(=O)CCl | NCC=CC(O)=CCl | 23 | 29 |
| NCOC(=O)NCC1CC1 | NCOC(O)=NCC1CC1 | 80 | 81 |
| NCc1cc(C=O)[nH]n1 | NCC1=CC(=CO)N=N1 | 98 | 99 |
| NCc1cc(C=O)[nH]n1 | NCC1=CC(C=O)N=N1 | 132 | 130 |
| NCc1cc(C=O)[nH]n1 | NCc1cc(C=O)n[nH]1 | -5 | -4 |
| CSC1COC(C(=O)O)C1 | CSC1COC(=C(O)O)C1 | 103 | 99 |